Calculated enthalpies of homolysis of C1NC2CNCC2O1 (gas phase, 298.15 K, from a machine-learned potential, ±0.5 kcal/mol):

| bond | radicals formed | enthalpy of homolysis (kcal/mol) |
| --- | --- | --- |
| C-H | C1N[C]2CNCC2O1 + hydrogen atom ([H]) | 98.0 |
| C-H | C1NC2CNC[C]2O1 + hydrogen atom ([H]) | 97.1 |
| C-H | [CH]1NC2CNCC2O1 + hydrogen atom ([H]) | 94.1 |
| N-H | C1NC2C[N]CC2O1 + hydrogen atom ([H]) | 92.8 |
| N-H | C1[N]C2CNCC2O1 + hydrogen atom ([H]) | 92.3 |
| C-H | [CH]1NCC2OCNC12 + hydrogen atom ([H]) | 91.4 |
| C-H | [CH]1NCC2NCOC12 + hydrogen atom ([H]) | 90.8 |